**Electron affinities of radicals (computed, isolated molecules, 298.15 K, ±1.8 kJ/mol)**

{"radical": "[O]c1ccc(Br)[nH]1", "anion": "[O-]c1ccc(Br)[nH]1", "electron_affinity_kj_per_mol": 167}
{"radical": "OC1=CC=C(Br)[N]1", "anion": "Oc1ccc(Br)[n-]1", "electron_affinity_kj_per_mol": 208}
{"radical": "[C]#CCCc1cccc(Cl)c1", "anion": "[C-]#CCCc1cccc(Cl)c1", "electron_affinity_kj_per_mol": 299}